Geometry, computed (isolated molecules, Å, at the energy minimum)

25
C8H16Si
C 0.792 0.637 0.210
C -1.769 0.581 -1.522
C 0.992 0.886 -2.765
H 1.634 0.099 3.263
H 1.994 1.551 2.320
H -0.575 -0.585 3.885
H 0.605 0.603 -3.745
C 1.196 0.893 2.655
H 0.527 1.462 3.302
H 1.632 1.323 0.108
H 2.045 0.603 -2.727
H -0.206 -2.101 -2.573
C -0.657 -0.586 1.766
H -2.390 0.103 -0.765
Si 0.024 0.062 -1.396
C -1.059 -0.950 2.991
H -1.187 -0.989 0.912
H -0.415 -2.331 -0.838
H -1.867 1.660 -1.397
C 0.160 -1.794 -1.592
C 0.453 0.324 1.480
H -1.890 -1.627 3.121
H 1.199 -2.116 -1.506
H 0.937 1.973 -2.686
H -2.173 0.318 -2.501
SMILES: C=C/C(C)=C\[Si](C)(C)C

23
C6H12O4S
C -0.742 -2.753 0.533
H -0.430 2.191 0.053
H 1.705 1.387 1.550
H -1.592 -0.317 -0.402
H -2.703 -2.053 1.090
O 1.681 -0.326 -1.185
C -1.488 -0.348 0.684
C 1.825 2.131 -2.040
H -1.468 -1.754 2.301
C -0.175 0.272 1.062
H -0.873 -3.754 0.941
O 0.500 -0.075 2.005
H 2.673 2.289 -1.384
O -0.349 0.697 -2.192
H -0.951 -2.792 -0.536
H -2.254 0.329 1.080
H 2.143 1.793 -3.024
H 1.211 3.023 -2.124
S 0.842 0.816 -1.398
O 1.452 2.024 0.860
H 0.303 -2.474 0.656
C 0.354 1.454 0.240
C -1.662 -1.758 1.228
SMILES: CCCC(=O)[C@@H](O)S(C)(=O)=O

32
C15H14O3
H -0.254 5.573 0.021
H 0.971 2.267 2.453
C -3.899 -3.471 0.548
H 0.303 0.716 -0.518
C 0.392 -1.462 -0.778
C 1.052 2.835 1.535
C 0.262 3.965 1.348
C 0.359 4.695 0.169
C 2.768 1.177 0.739
C -1.416 -2.534 -1.833
H -4.903 -3.244 0.856
H -0.873 -4.668 0.204
H 3.730 1.282 0.229
H -3.079 -5.035 1.813
C 2.113 -0.081 0.249
H 2.665 -1.005 0.386
C 0.919 -0.154 -0.340
C -2.966 -4.349 0.993
C -1.823 -4.169 0.152
C -2.154 -3.198 -0.737
H 3.007 1.045 1.798
H -0.653 -3.200 -2.225
C 1.249 4.290 -0.820
O -3.426 -2.760 -0.506
H 1.331 4.854 -1.739
H -0.427 4.273 2.122
C 1.948 2.422 0.551
O -0.795 -1.307 -1.398
O 0.930 -2.532 -0.622
H 2.728 2.847 -1.401
C 2.037 3.161 -0.628
H -2.099 -2.232 -2.621
SMILES: O=C(/C=C/Cc1ccccc1)OCc1ccco1

21
C6H11NO3
C -1.489 0.526 -1.451
H -1.938 1.512 -1.616
H -0.477 -1.671 -0.302
C 1.483 0.275 -0.108
H 2.323 0.791 0.362
O -0.140 0.530 -1.878
C 0.585 -0.301 0.976
N 1.395 -1.318 1.734
H -1.635 0.975 0.664
C -1.693 0.107 0.005
H 0.355 0.455 1.724
O 1.753 -1.025 2.865
H -1.138 -1.504 1.320
H 0.239 2.023 -0.487
H 1.878 -0.543 -0.710
H 1.487 1.710 -1.692
C -0.702 -0.953 0.486
O 1.652 -2.367 1.164
C 0.756 1.232 -1.040
H -2.711 -0.272 0.096
H -1.982 -0.182 -2.113
SMILES: O=[N+]([O-])[C@@H]1CCCOCC1